Conformers (computed, isolated molecules, atoms numbered as in the SMILES, hydrogens last, machine-learned potential, ±0.1 kcal/mol):

C#CC[C@H]1COOO1:

conformer: shape | energy above the lowest (kcal/mol)
- 1: C2-C3-C4-C5 63° | 0.00
- 2: C2-C3-C4-C5 69° | 0.57
- 3: C2-C3-C4-C5 -54° | 2.08
- 4: C2-C3-C4-C5 -180° | 2.15

14
C#CC[C@H]1COOO1 conformer 1, 0.00 kcal/mol
C 1.979 -0.812 1.809
C 1.491 -0.064 1.000
C 0.863 0.792 -0.003
C -0.104 -0.006 -0.870
C -1.286 -0.588 -0.061
O -2.434 -0.059 -0.704
O -1.944 1.219 -1.131
O -0.741 0.831 -1.828
H 2.420 -1.454 2.530
H 1.623 1.245 -0.639
H 0.309 1.597 0.481
H 0.420 -0.768 -1.442
H -1.235 -0.264 0.978
H -1.362 -1.670 -0.121

14
C#CC[C@H]1COOO1 conformer 2, 0.57 kcal/mol
C -0.043 -2.610 1.162
C -0.305 -1.799 0.309
C -0.598 -0.773 -0.688
C -0.506 0.615 -0.074
C 0.923 1.043 0.316
O 1.277 1.972 -0.693
O 0.029 2.652 -0.865
O -0.867 1.544 -1.097
H 0.181 -3.339 1.899
H 0.109 -0.836 -1.516
H -1.597 -0.924 -1.095
H -1.180 0.712 0.778
H 0.939 1.516 1.297
H 1.639 0.226 0.268

14
C#CC[C@H]1COOO1 conformer 3, 2.08 kcal/mol
C -0.930 0.848 2.279
C -0.261 0.999 1.290
C 0.557 1.166 0.092
C 0.313 0.102 -0.975
C 0.465 -1.345 -0.469
O -0.680 -2.002 -0.979
O -1.660 -0.974 -0.820
O -1.016 0.139 -1.489
H -1.530 0.714 3.145
H 0.367 2.144 -0.349
H 1.614 1.139 0.366
H 0.959 0.296 -1.830
H 0.471 -1.372 0.621
H 1.331 -1.855 -0.882

14
C#CC[C@H]1COOO1 conformer 4, 2.15 kcal/mol
C -0.374 -0.627 -3.079
C -0.301 -0.757 -1.884
C -0.225 -0.899 -0.432
C -0.122 0.435 0.286
C -0.033 0.312 1.824
O 1.236 0.859 2.145
O 1.398 1.831 1.093
O 1.122 1.032 -0.064
H -0.424 -0.517 -4.133
H 0.638 -1.507 -0.159
H -1.120 -1.411 -0.074
H -0.940 1.098 0.003
H -0.022 -0.720 2.167
H -0.832 0.872 2.308

CN(C)CCCP(C)(C)=O:

- 1: C1-N2-C4-C5 64°; N2-C4-C5-C6 55°; C4-C5-C6-P7 -164°; C5-C6-P7-C8 -71° | 0.00
- 2: C1-N2-C4-C5 71°; N2-C4-C5-C6 63°; C4-C5-C6-P7 -90°; C5-C6-P7-C8 102° | 0.02
- 3: C1-N2-C4-C5 169°; N2-C4-C5-C6 -58°; C4-C5-C6-P7 -177°; C5-C6-P7-C8 -74° | 0.22
- 4: C1-N2-C4-C5 -73°; N2-C4-C5-C6 -58°; C4-C5-C6-P7 -77°; C5-C6-P7-C8 -77° | 0.24
- 5: C1-N2-C4-C5 -67°; N2-C4-C5-C6 -172°; C4-C5-C6-P7 -174°; C5-C6-P7-C8 -69° | 0.93

COC(=O)CC(=S)OCC1CC1:

- 1: C1-O2-C3-O4 1°; O2-C3-C5-C6 -173°; C3-C5-C6-S7 -108°; C5-C6-O8-C9 -174°; C6-O8-C9-C10 176° | 0.00
- 2: C1-O2-C3-O4 1°; O2-C3-C5-C6 -175°; C3-C5-C6-S7 -104°; C5-C6-O8-C9 -175°; C6-O8-C9-C10 178° | 0.00
- 3: C1-O2-C3-O4 1°; O2-C3-C5-C6 -174°; C3-C5-C6-S7 -106°; C5-C6-O8-C9 -175°; C6-O8-C9-C10 179° | 0.12
- 4: C1-O2-C3-O4 1°; O2-C3-C5-C6 -175°; C3-C5-C6-S7 -104°; C5-C6-O8-C9 -174°; C6-O8-C9-C10 81° | 0.46
- 5: C1-O2-C3-O4 1°; O2-C3-C5-C6 -174°; C3-C5-C6-S7 -109°; C5-C6-O8-C9 -178°; C6-O8-C9-C10 -85° | 0.69

c1nc(NC[C@H]2CC[C@]34CCCC[C@@H]3CCC[C@H]4C2)c[nH]1:

- 1: N2-C3-N4-C5 156°; C3-N4-C5-C6 -65°; N4-C5-C6-C7 175° | 0.00
- 2: N2-C3-N4-C5 -162°; C3-N4-C5-C6 178°; N4-C5-C6-C7 62° | 0.21
- 3: N2-C3-N4-C5 160°; C3-N4-C5-C6 -179°; N4-C5-C6-C7 172° | 0.22
- 4: N2-C3-N4-C5 -161°; C3-N4-C5-C6 -86°; N4-C5-C6-C7 173° | 0.37
- 5: N2-C3-N4-C5 164°; C3-N4-C5-C6 85°; N4-C5-C6-C7 60° | 0.41

C=CC(C=C)O/C=C/C1CC1:

- 1: C1-C2-C3-C4 -119°; C2-C3-C4-C5 -103°; C2-C3-O6-C7 165°; C3-O6-C7-C8 0°; C7-C8-C9-C10 30° | 0.00
- 2: C1-C2-C3-C4 20°; C2-C3-C4-C5 -107°; C2-C3-O6-C7 162°; C3-O6-C7-C8 0°; C7-C8-C9-C10 102° | 0.31
- 3: C1-C2-C3-C4 -113°; C2-C3-C4-C5 110°; C2-C3-O6-C7 -163°; C3-O6-C7-C8 -1°; C7-C8-C9-C10 102° | 0.57
- 4: C1-C2-C3-C4 112°; C2-C3-C4-C5 -4°; C2-C3-O6-C7 -75°; C3-O6-C7-C8 170°; C7-C8-C9-C10 102° | 1.09
- 5: C1-C2-C3-C4 14°; C2-C3-C4-C5 -115°; C2-C3-O6-C7 -61°; C3-O6-C7-C8 -157°; C7-C8-C9-C10 -99° | 1.98

C=CC(C=C)O/C=C\C1CC1:

- 1: C1-C2-C3-C4 -116°; C2-C3-C4-C5 20°; C2-C3-O6-C7 -70°; C3-O6-C7-C8 -178°; C7-C8-C9-C10 145° | 0.00
- 2: C1-C2-C3-C4 -116°; C2-C3-C4-C5 -118°; C2-C3-O6-C7 -69°; C3-O6-C7-C8 -165°; C7-C8-C9-C10 -37° | 0.68
- 3: C1-C2-C3-C4 117°; C2-C3-C4-C5 114°; C2-C3-O6-C7 -169°; C3-O6-C7-C8 175°; C7-C8-C9-C10 -118° | 1.03
- 4: C1-C2-C3-C4 117°; C2-C3-C4-C5 -19°; C2-C3-O6-C7 70°; C3-O6-C7-C8 -164°; C7-C8-C9-C10 -38° | 1.38
- 5: C1-C2-C3-C4 -118°; C2-C3-C4-C5 19°; C2-C3-O6-C7 -69°; C3-O6-C7-C8 169°; C7-C8-C9-C10 -152° | 1.82